Bond dissociation enthalpies (calculated, isolated molecules, 298.15 K, some bonds left out, ±2 kJ/mol):

**CN(CCN)C(=O)CBr**

bond: radicals formed; bond dissociation enthalpy (kJ/mol)
C-Br: [CH2]C(=O)N(C)CCN + bromine atom ([Br]); 275.2
C-C: [CH2]N(C)C(=O)CBr + [CH2]N; 317.8
C-C: CN([C]=O)CCN + [CH2]Br; 348.1
C-N: [CH2]CN(C)C(=O)CBr + amino radical ([NH2]); 365.4
C-N: methyl radical ([CH3]) + NCC[N]C(=O)CBr; 370.8
C-N: C[N]CCN + O=[C]CBr; 376.1
C-H: CN(C[CH]N)C(=O)CBr + hydrogen atom ([H]); 378.4
C-N: C[N]C(=O)CBr + [CH2]CN; 381.5
C-H: [CH2]N(CCN)C(=O)CBr + hydrogen atom ([H]); 386.1
C-H: CN([CH]CN)C(=O)CBr + hydrogen atom ([H]); 392.5
C-H: CN(CCN)C(=O)[CH]Br + hydrogen atom ([H]); 397.2
N-H: CN(CC[NH])C(=O)CBr + hydrogen atom ([H]); 416.1

**C=COC(C=CC1CCC1)C(=O)OC**

C-O: C=C[O] + COC(=O)[CH]C=CC1CCC1; 181.1
C-C: C=CO[CH]C=CC1CCC1 + CO[C]=O; 310.6
C-H: C=CO[C](C=CC1CCC1)C(=O)OC + hydrogen atom ([H]); 330.0
C-H: C=COC(C=C[C]1CCC1)C(=O)OC + hydrogen atom ([H]); 352.2
C-C: C=CO[CH]C(=O)OC + [CH]=CC1CCC1; 383.2
C-O: C=COC([C]=O)C=CC1CCC1 + methoxy radical (C[O]); 416.7
C-H: [CH2]OC(=O)C(C=CC1CCC1)OC=C + hydrogen atom ([H]); 417.1
C-H: C=COC(C=CC1[CH]CC1)C(=O)OC + hydrogen atom ([H]); 420.5
C-H: C=COC(C=CC1C[CH]C1)C(=O)OC + hydrogen atom ([H]); 420.7
C-O: vinyl radical ([CH]=C) + COC(=O)C([O])C=CC1CCC1; 428.0
C-C: [CH]=CC(OC=C)C(=O)OC + [CH]1CCC1; 432.4
C-H: C=COC(C=[C]C1CCC1)C(=O)OC + hydrogen atom ([H]); 451.2
C-H: C=[C]OC(C=CC1CCC1)C(=O)OC + hydrogen atom ([H]); 465.1
C-H: C=COC([C]=CC1CCC1)C(=O)OC + hydrogen atom ([H]); 465.5
C-H: [CH]=COC(C=CC1CCC1)C(=O)OC + hydrogen atom ([H]); 472.3

**COc1cnc(C(C)=O)nc1**

C-O: methyl radical ([CH3]) + CC(=O)c1ncc([O])cn1; 284.5
C-C: COc1cnc([C]=O)nc1 + methyl radical ([CH3]); 365.2
C-C: COc1cn[c]nc1 + acetyl radical (C[C]=O); 387.6
C-H: [CH2]C(=O)c1ncc(OC)cn1 + hydrogen atom ([H]); 399.7
C-H: [CH2]Oc1cnc(C(C)=O)nc1 + hydrogen atom ([H]); 413.0
C-O: methoxy radical (C[O]) + CC(=O)c1nc[c]cn1; 430.8
C-H: COc1[c]nc(C(C)=O)nc1 + hydrogen atom ([H]); 436.9

**Oc1cncc(O)c1**

O-H: [O]c1cncc(O)c1 + hydrogen atom ([H]); 367.1
C-H: Oc1[c]ncc(O)c1 + hydrogen atom ([H]); 448.7
C-O: hydroxyl radical ([OH]) + Oc1c[c]cnc1; 465.4
C-H: Oc1[c]c(O)cnc1 + hydrogen atom ([H]); 481.6

**CC(=O)OCC(C)C=O**

C-C: [CH2]OC(C)=O + C[CH]C=O; 327.2
C-C: CC(=O)OC[CH]C=O + methyl radical ([CH3]); 342.0
C-C: C[CH]COC(C)=O + formyl radical ([CH]=O); 343.3
C-H: C[C](C=O)COC(C)=O + hydrogen atom ([H]); 369.9
C-O: CC([O])=O + [CH2]C(C)C=O; 371.6
C-H: CC(=O)OCC(C)[C]=O + hydrogen atom ([H]); 373.8
C-C: methyl radical ([CH3]) + CC(C=O)CO[C]=O; 396.0
C-H: CC(=O)O[CH]C(C)C=O + hydrogen atom ([H]); 410.3
C-H: [CH2]C(=O)OCC(C)C=O + hydrogen atom ([H]); 412.6
C-O: acetyl radical (C[C]=O) + CC(C=O)C[O]; 418.0
C-H: [CH2]C(C=O)COC(C)=O + hydrogen atom ([H]); 427.1

**O=S1(=O)CCC=C1Cc1ccccc1**

C-H: O=S1(=O)CCC=C1[CH]c1ccccc1 + hydrogen atom ([H]); 347.2
C-H: O=S1(=O)C[CH]C=C1Cc1ccccc1 + hydrogen atom ([H]); 358.3
C-C: [CH2]C1=CCCS1(=O)=O + phenyl radical ([c]1ccccc1); 383.2
C-C: O=S1(=O)[C]=CCC1 + benzyl radical ([CH2]c1ccccc1); 411.1
C-H: O=S1(=O)[CH]CC=C1Cc1ccccc1 + hydrogen atom ([H]); 415.0
C-H: O=S1(=O)CCC=C1Cc1c[c]ccc1 + hydrogen atom ([H]); 471.6
C-H: O=S1(=O)CC[C]=C1Cc1ccccc1 + hydrogen atom ([H]); 471.9
C-H: O=S1(=O)CCC=C1Cc1[c]cccc1 + hydrogen atom ([H]); 472.8
C-H: O=S1(=O)CCC=C1Cc1cc[c]cc1 + hydrogen atom ([H]); 472.9